## Calculated reaction enthalpies from bond strengths (gas phase, 298.15 K, bond dissociation enthalpies in kJ/mol, machine-learned potential, ±2 kJ/mol)

CC(C)(C)CC=CC=O + water (O) → CC(C)(C)CC=CO + formaldehyde (C=O); broken C-C in CC(C)(C)CC=CC=O 411.6, O-H in water (O) 496.4; formed C-O in CC(C)(C)CC=CO 458.7, C-H in formaldehyde (C=O) 368.5; ΔH 908.0 - 827.2 = 80.8 kJ/mol

CC(C)(C)CC=CCO + hydrogen chloride (Cl) → CC(C)(CCl)CC=CCO + hydrogen ([H][H]); broken C-H in CC(C)(C)CC=CCO 427.2, Cl-H in hydrogen chloride (Cl) 431.1; formed C-Cl in CC(C)(CCl)CC=CCO 360.4, H-H in hydrogen ([H][H]) 435.4; ΔH 858.3 - 795.8 = 62.5 kJ/mol

CC(C)(C)CC=CN + hydrogen ([H][H]) → ammonia (N) + C=CCC(C)(C)C; broken N-C in CC(C)(C)CC=CN 427.2, H-H in hydrogen ([H][H]) 435.4; formed N-H in ammonia (N) 448.6, C-H in C=CCC(C)(C)C 464.7; ΔH 862.6 - 913.3 = -50.7 kJ/mol